**Calculated bond lengths and angles (isolated molecules, atoms numbered as in the SMILES, hydrogens last)**

**NC[C@H](C=O)C[SiH3]**

| bond | length (Å) |
| --- | --- |
| N1-C2 | 1.460 |
| C2-C3 | 1.520 |
| C3-C4 | 1.509 |
| C4=O5 | 1.208 |
| C3-C6 | 1.534 |
| C6-Si7 | 1.889 |

| angle | value (degrees) |
| --- | --- |
| N1-C2-C3 | 109.0 |
| C2-C3-C4 | 111.3 |
| C2-C3-C6 | 113.4 |
| C4-C3-C6 | 109.9 |
| C3-C4-O5 | 124.8 |
| C3-C6-Si7 | 118.6 |

**O=S(=O)(Nc1ccnc2cocc12)c1[nH]ccc1Br**

| bond | length (Å) |
| --- | --- |
| O1=S2 | 1.420 |
| S2=O3 | 1.426 |
| S2-N4 | 1.655 |
| N4-C5 | 1.415 |
| C5:C6 | 1.364 |
| C6:C7 | 1.436 |
| C7:N8 | 1.303 |
| N8:C9 | 1.370 |
| C9:C10 | 1.368 |
| C10:O11 | 1.353 |
| O11:C12 | 1.353 |
| C12:C13 | 1.369 |
| S2-C14 | 1.732 |
| C14:N15 | 1.368 |
| N15:C16 | 1.358 |
| C16:C17 | 1.380 |
| C17:C18 | 1.410 |
| C18-Br19 | 1.864 |
| C13:C5 | 1.427 |
| C18:C14 | 1.379 |
| C13:C9 | 1.446 |

| angle | value (degrees) |
| --- | --- |
| O1-S2-O3 | 121.9 |
| O1-S2-N4 | 104.4 |
| O1-S2-C14 | 110.8 |
| O3-S2-N4 | 108.8 |
| O3-S2-C14 | 104.9 |
| N4-S2-C14 | 105.0 |
| S2-N4-C5 | 120.9 |
| N4-C5-C6 | 120.7 |
| N4-C5-C13 | 122.5 |
| C6-C5-C13 | 116.7 |
| C5-C6-C7 | 120.9 |
| C6-C7-N8 | 125.5 |
| C7-N8-C9 | 114.4 |
| N8-C9-C10 | 128.5 |

**O=C(O)Cc1ccc(S)o1**

| bond | length (Å) |
| --- | --- |
| O1=C2 | 1.199 |
| C2-O3 | 1.349 |
| C2-C4 | 1.512 |
| C4-C5 | 1.480 |
| C5:C6 | 1.356 |
| C6:C7 | 1.429 |
| C7:C8 | 1.358 |
| C8-S9 | 1.738 |
| C8:O10 | 1.367 |
| O10:C5 | 1.359 |

| angle | value (degrees) |
| --- | --- |
| O1-C2-O3 | 123.2 |
| O1-C2-C4 | 126.3 |
| O3-C2-C4 | 110.5 |
| C2-C4-C5 | 113.0 |
| C4-C5-C6 | 133.4 |
| C4-C5-O10 | 116.1 |
| C6-C5-O10 | 110.5 |
| C5-C6-C7 | 106.2 |
| C6-C7-C8 | 106.3 |
| C7-C8-S9 | 131.4 |
| C7-C8-O10 | 110.1 |
| S9-C8-O10 | 118.3 |
| C8-O10-C5 | 106.8 |

**COCCCC(F)(F)F**

| bond | length (Å) |
| --- | --- |
| C1-O2 | 1.409 |
| O2-C3 | 1.410 |
| C3-C4 | 1.512 |
| C4-C5 | 1.522 |
| C5-C6 | 1.500 |
| C6-F7 | 1.342 |
| C6-F8 | 1.339 |
| C6-F9 | 1.340 |

| angle | value (degrees) |
| --- | --- |
| C1-O2-C3 | 111.6 |
| O2-C3-C4 | 108.6 |
| C3-C4-C5 | 111.3 |
| C4-C5-C6 | 112.6 |
| C5-C6-F7 | 112.0 |
| C5-C6-F8 | 111.5 |
| C5-C6-F9 | 112.2 |
| F7-C6-F8 | 106.9 |
| F7-C6-F9 | 106.8 |
| F8-C6-F9 | 107.1 |

**C=Cc1cccc(NCC#N)c1**

| bond | length (Å) |
| --- | --- |
| C1=C2 | 1.336 |
| C2-C3 | 1.469 |
| C3:C4 | 1.393 |
| C4:C5 | 1.392 |
| C5:C6 | 1.383 |
| C6:C7 | 1.400 |
| C7-N8 | 1.403 |
| N8-C9 | 1.439 |
| C9-C10 | 1.480 |
| C10#N11 | 1.156 |
| C7:C12 | 1.390 |
| C12:C3 | 1.400 |

| angle | value (degrees) |
| --- | --- |
| C1-C2-C3 | 125.7 |
| C2-C3-C4 | 119.3 |
| C2-C3-C12 | 121.4 |
| C4-C3-C12 | 119.3 |
| C3-C4-C5 | 120.0 |
| C4-C5-C6 | 120.5 |
| C5-C6-C7 | 120.0 |
| C6-C7-N8 | 118.3 |
| C6-C7-C12 | 119.4 |
| N8-C7-C12 | 122.3 |
| C7-N8-C9 | 119.7 |
| N8-C9-C10 | 114.7 |
| C9-C10-N11 | 179.1 |
| C7-C12-C3 | 120.7 |